Calculated positions (Å) and forces (kcal/mol/Å, ±0.2), one bond to hydrogen stretched or pressed. Atoms in the order of the SMILES, hydrogens last

molecule,bond,relaxed length (Å),length (Å),"force on H, away from its neighbour (kcal/mol/Å)",energy above the relaxed shape (kcal/mol)
NC[C@H]1C=CCCC1,C2–H12,1.092,1.201,-59.2,3.6
C/C=C\[C@H](O)CO,O5–H14,0.959,1.054,-82.1,4.4
O=S(=O)(O)O[C@H]1CCC[C@@H]1Br,C8–H17,1.087,1.197,-60.9,3.7

## NC[C@H]1C=CCCC1

atom x y z Fx Fy Fz
N1 -0.979 -0.954 2.290 2.2 -1.6 -0.7
C2 0.430 -0.860 1.929 19.5 -48.5 4.7
C3 0.749 -0.342 0.519 0.4 -2.9 0.4
C4 0.136 -1.235 -0.525 0.2 0.2 0.0
C5 -0.464 -0.789 -1.631 -0.1 0.0 -0.3
C6 -0.548 0.667 -1.990 0.0 0.3 0.1
C7 0.411 1.505 -1.151 -0.3 0.2 -0.3
C8 0.317 1.107 0.317 -0.7 0.5 0.5
H9 -1.406 -0.037 2.296 0.4 0.4 0.3
H10 -1.480 -1.497 1.598 -0.1 -0.2 -0.2
H11 0.922 -0.220 2.663 1.0 -1.8 0.6
H12 0.908 -1.955 2.049 -23.2 54.2 -5.6
H13 1.840 -0.391 0.414 -0.1 -0.1 0.1
H14 0.188 -2.304 -0.347 0.1 -0.1 0.2
H15 -0.905 -1.500 -2.319 0.0 -0.1 0.0
H16 -1.575 1.019 -1.847 0.1 0.0 -0.1
H17 -0.332 0.792 -3.053 -0.1 0.0 0.1
H18 0.194 2.566 -1.279 0.1 -0.2 0.2
H19 1.434 1.341 -1.501 0.1 -0.1 -0.1
H20 -0.722 1.226 0.642 0.4 -0.1 -0.1
H21 0.927 1.764 0.939 0.1 0.0 0.0

## C/C=C\[C@H](O)CO

atom x y z Fx Fy Fz
C1 0.997 -0.352 -2.189 0.2 -0.1 -0.2
C2 1.320 0.607 -1.087 0.4 -0.4 -1.0
C3 0.643 0.801 0.048 -0.1 0.0 0.7
C4 -0.608 0.107 0.475 -0.4 0.6 -2.6
O5 -1.624 1.058 0.820 -17.7 44.9 -63.8
C6 -0.398 -0.703 1.739 -0.9 0.5 0.5
O7 -1.599 -1.309 2.167 0.2 0.3 0.0
H8 0.931 0.173 -3.143 0.0 0.1 0.0
H9 1.789 -1.094 -2.292 0.1 0.1 0.1
H10 0.064 -0.884 -2.028 -0.4 -0.1 0.1
H11 2.215 1.200 -1.238 0.1 0.2 0.0
H12 1.012 1.537 0.754 0.0 0.2 0.1
H13 -0.986 -0.561 -0.301 0.3 -0.3 0.0
H14 -1.841 1.634 -0.036 18.1 -45.6 65.9
H15 0.316 -1.501 1.548 0.2 0.0 -0.1
H16 0.011 -0.046 2.514 0.0 -0.1 0.0
H17 -2.262 -0.612 2.173 -0.1 -0.3 0.0

## O=S(=O)(O)O[C@H]1CCC[C@@H]1Br

atom x y z Fx Fy Fz
O1 -0.233 1.917 -2.994 -0.4 -0.3 0.2
S2 -1.007 1.240 -2.025 0.1 0.9 0.1
O3 -1.906 1.899 -1.157 0.2 -0.3 -0.4
O4 -1.866 0.128 -2.744 -0.1 -0.3 -0.3
O5 0.011 0.388 -1.197 0.2 -0.1 0.2
C6 -0.503 -0.341 -0.031 -0.2 0.2 0.2
C7 0.480 -1.477 0.229 0.1 -0.6 1.8
C8 1.532 -0.915 1.215 -1.5 -28.8 46.4
C9 1.116 0.541 1.483 -0.1 -1.1 2.5
C10 -0.370 0.578 1.175 -0.3 0.1 0.4
Br11 -1.402 -0.223 2.628 0.2 0.1 -0.3
H12 -1.396 -0.153 -3.539 -0.1 0.1 0.2
H13 -1.522 -0.657 -0.239 0.3 0.0 0.0
H14 0.911 -1.810 -0.711 0.4 -0.1 0.0
H15 -0.056 -2.314 0.669 -0.3 -0.1 -0.3
H16 2.539 -0.967 0.809 0.1 -1.4 2.0
H17 1.519 -1.546 2.232 1.2 32.2 -51.7
H18 1.609 1.213 0.779 0.2 -0.4 -0.2
H19 1.342 0.880 2.491 -0.1 0.1 -0.7
H20 -0.800 1.560 1.019 0.1 -0.2 0.0